Reaction enthalpies from bond strengths (calculated, isolated molecules, 298.15 K, bond dissociation enthalpies in kJ/mol, ±2 kJ/mol)

C=CC(COC)OCC=CCF + F -> C=CC(F)COC + OCC=CCF: ΔH 16.1 kJ/mol
  broken: C-O in C=CC(COC)OCC=CCF 300.9, F-H in F 570.3
  formed: C-F in C=CC(F)COC 416.2, O-H in OCC=CCF 438.9